Bond dissociation enthalpy by substituent (calculated, isolated molecules, 298.15 K, ±2 kJ/mol)

substituent: molecule; product; bond dissociation enthalpy (kJ/mol)
- amino: NCC(O)C[N+](=O)[O-]; NC[CH]O + [CH2][N+](=O)[O-]; 363.2
- hydroxymethyl: O=[N+]([O-])CC(O)CCO; [CH2][N+](=O)[O-] + O[CH]CCO; 364.4
- vinyl: C=CCC(O)C[N+](=O)[O-]; C=CC[CH]O + [CH2][N+](=O)[O-]; 366.3
- cyano: N#CCC(O)C[N+](=O)[O-]; N#CC[CH]O + [CH2][N+](=O)[O-]; 368.9
- H: CC(O)C[N+](=O)[O-]; C[CH]O + [CH2][N+](=O)[O-]; 370.5

- vinyl: C=CCCCCCN(C)C; C=C[CH]CCCCN(C)C + [H]; 356.0
- cyano: CN(C)CCCCCC#N; CN(C)CCCC[CH]C#N + [H]; 388.1
- methoxycarbonyl: COC(=O)CCCCCN(C)C; COC(=O)[CH]CCCCN(C)C + [H]; 392.3
- acetamido: CC(=O)NCCCCCN(C)C; CC(=O)N[CH]CCCCN(C)C + [H]; 394.5
- methyl: CCCCCCN(C)C; C[CH]CCCCN(C)C + [H]; 413.2